Reaction enthalpies from bond strengths, calculated (isolated molecules, 298.15 K, bond dissociation enthalpies in kcal/mol, ±0.5 kcal/mol)

C=CC=CCc1ccccc1 + OO → O + C=CC=C(O)Cc1ccccc1; broken H-C in C=CC=CCc1ccccc1 108.8, O-O in OO 50.1; formed H-O in O 118.6, C-O in C=CC=C(O)Cc1ccccc1 109.7; ΔH 158.9 - 228.3 = -69.4 kcal/mol

C=CC=CF + OO → O + C=CC=C(O)F; broken H-C in C=CC=CF 113.5, O-O in OO 50.1; formed H-O in O 118.6, C-O in C=CC=C(O)F 116.0; ΔH 163.6 - 234.6 = -71.0 kcal/mol